Calculated bonds broken and formed (gas phase, 298.15 K, bond dissociation enthalpies in kJ/mol, from a machine-learned potential, ±2 kJ/mol)

O=[N+]([O-])c1cccc(C=CCO)c1 + Br → O=[N+]([O-])c1cccc(C=CCBr)c1 + O: ΔH -35.5 kJ/mol
  broken: C-O in O=[N+]([O-])c1cccc(C=CCO)c1 312.8, Br-H in Br 364.7
  formed: C-Br in O=[N+]([O-])c1cccc(C=CCBr)c1 216.6, O-H in O 496.4